**Computed proton affinities (isolated molecules, 298.15 K, ±0.5 kcal/mol)**

**COC(=O)c1cc(S)no1**

ion formed	atom	proton affinity (kcal/mol)
COC(=O)c1cc(S)[nH+]o1	N	202.7
COC(=[OH+])c1cc(S)no1	O	194.2
C[OH+]C(=O)c1cc(S)no1	O	174.3
COC(=O)c1cc([SH2+])no1	S	173.8

**COc1cc(Br)no1**

ion formed	atom	proton affinity (kcal/mol)
COc1cc(Br)[nH+]o1	N	207.4
C[OH+]c1cc(Br)no1	O	164.4

**COc1cc(C#N)on1**

ion formed	atom	proton affinity (kcal/mol)
COc1cc(C#N)o[nH+]1	N	195.5
COc1cc(C#[NH+])on1	N	180.9
C[OH+]c1cc(C#N)on1	O	162.0

**COc1cc(C(=O)O)no1**

ion formed	atom	proton affinity (kcal/mol)
COc1cc(C(=O)O)[nH+]o1	N	206.8
COc1cc(C(O)=[OH+])no1	O	194.7
COc1cc(C(=O)[OH2+])no1	O	175.8
C[OH+]c1cc(C(=O)O)no1	O	163.6